## Conformers, calculated (gas phase, atoms numbered as in the SMILES, hydrogens last, from a machine-learned potential, ±0.1 kcal/mol)

### O=CC[C@H](COc1ccccc1)c1ccccc1

| conformer | shape | energy above the lowest (kcal/mol) |
| --- | --- | --- |
| 1 | O1-C2-C3-C4 9°; C2-C3-C4-C5 -163°; C3-C4-C5-O6 62°; C4-C5-O6-C7 -179°; C5-O6-C7-C8 1° | 0.00 |
| 2 | O1-C2-C3-C4 9°; C2-C3-C4-C5 -164°; C3-C4-C5-O6 61°; C4-C5-O6-C7 78°; C5-O6-C7-C8 -176° | 0.61 |
| 3 | O1-C2-C3-C4 -135°; C2-C3-C4-C5 -177°; C3-C4-C5-O6 60°; C4-C5-O6-C7 180°; C5-O6-C7-C8 2° | 0.73 |
| 4 | O1-C2-C3-C4 -53°; C2-C3-C4-C5 -79°; C3-C4-C5-O6 52°; C4-C5-O6-C7 -178°; C5-O6-C7-C8 -1° | 1.11 |
| 5 | O1-C2-C3-C4 -1°; C2-C3-C4-C5 -73°; C3-C4-C5-O6 177°; C4-C5-O6-C7 177°; C5-O6-C7-C8 -176° | 1.11 |

### O=C(Cc1ccccc1)CC1CCC1

| conformer | shape | energy above the lowest (kcal/mol) |
| --- | --- | --- |
| 1 | O1-C2-C3-C4 -104°; C2-C3-C4-C5 -116°; O1-C2-C10-C11 23°; C2-C10-C11-C12 67° | 0.00 |
| 2 | O1-C2-C3-C4 -116°; C2-C3-C4-C5 -110°; O1-C2-C10-C11 -9°; C2-C10-C11-C12 -175° | 0.53 |
| 3 | O1-C2-C3-C4 102°; C2-C3-C4-C5 -68°; O1-C2-C10-C11 -21°; C2-C10-C11-C12 -72° | 0.59 |
| 4 | O1-C2-C3-C4 -120°; C2-C3-C4-C5 62°; O1-C2-C10-C11 -89°; C2-C10-C11-C12 -178° | 1.00 |
| 5 | O1-C2-C3-C4 -121°; C2-C3-C4-C5 -113°; O1-C2-C10-C11 -109°; C2-C10-C11-C12 64° | 1.02 |

### COc1nsc(C(C)C)c1OCS(=O)(=O)C1CCCC1

| conformer | shape | energy above the lowest (kcal/mol) |
| --- | --- | --- |
| 1 | C1-O2-C3-N4 -2°; S5-C6-C7-C8 -57°; C6-C10-O11-C12 -122°; C10-O11-C12-S13 68°; O11-C12-S13-O14 37° | 0.00 |
| 2 | C1-O2-C3-N4 8°; S5-C6-C7-C8 -70°; C6-C10-O11-C12 -74°; C10-O11-C12-S13 -76°; O11-C12-S13-O14 -171° | 2.26 |
| 3 | C1-O2-C3-N4 -1°; S5-C6-C7-C8 -125°; C6-C10-O11-C12 -116°; C10-O11-C12-S13 179°; O11-C12-S13-O14 -58° | 2.42 |
| 4 | C1-O2-C3-N4 -1°; S5-C6-C7-C8 64°; C6-C10-O11-C12 -113°; C10-O11-C12-S13 -178°; O11-C12-S13-O14 -57° | 2.72 |
| 5 | C1-O2-C3-N4 1°; S5-C6-C7-C8 56°; C6-C10-O11-C12 119°; C10-O11-C12-S13 -79°; O11-C12-S13-O14 72° | 3.45 |

### C[Si](C)(C)[C@]1(C(=O)O)C[C@H](C#C[C@H]2CCCCO2)CN1

| conformer | shape | energy above the lowest (kcal/mol) |
| --- | --- | --- |
| 1 | C1-Si2-C5-C6 72°; Si2-C5-C6-O7 -64°; C5-C6-O8-H30 5°; C12 on C13 equatorial; hydrogen bond O8-H···N20 1.84 Å | 0.00 |
| 2 | C1-Si2-C5-C6 72°; Si2-C5-C6-O7 -66°; C5-C6-O8-H30 5°; C12 on C13 equatorial; hydrogen bond O8-H···N20 1.85 Å | 0.42 |
| 3 | C1-Si2-C5-C6 -173°; Si2-C5-C6-O7 -76°; C5-C6-O8-H30 -177°; C12 on C13 equatorial | 3.21 |
| 4 | C1-Si2-C5-C6 -49°; Si2-C5-C6-O7 -65°; C5-C6-O8-H30 5°; hydrogen bond O8-H···N20 1.84 Å | 5.78 |

### C[Si](C)(C)[C@]1(C(=O)O)C[C@H](C#C[C@@H]2CCCCO2)CN1

| conformer | shape | energy above the lowest (kcal/mol) |
| --- | --- | --- |
| 1 | C1-Si2-C5-C6 -48°; Si2-C5-C6-O7 -77°; C5-C6-O8-H30 6°; C12 on C13 axial; hydrogen bond O8-H···N20 1.90 Å | 0.00 |
| 2 | C1-Si2-C5-C6 -49°; Si2-C5-C6-O7 -65°; C5-C6-O8-H30 5°; C12 on C13 axial; hydrogen bond O8-H···N20 1.85 Å | 1.17 |
| 3 | C1-Si2-C5-C6 73°; Si2-C5-C6-O7 -65°; C5-C6-O8-H30 5°; C12 on C13 axial; hydrogen bond O8-H···N20 1.85 Å | 1.34 |
| 4 | C1-Si2-C5-C6 -49°; Si2-C5-C6-O7 -66°; C5-C6-O8-H30 5°; C12 on C13 axial; hydrogen bond O8-H···N20 1.85 Å | 1.45 |

### C[Si](C)(C)[C@]1(C(=O)O)C[C@@H](C#C[C@@H]2CCCCO2)CN1

| conformer | shape | energy above the lowest (kcal/mol) |
| --- | --- | --- |
| 1 | C1-Si2-C5-C6 71°; Si2-C5-C6-O7 103°; C5-C6-O8-H30 177°; C12 on C13 equatorial; hydrogen bond N20-H···O7 2.17 Å | 0.00 |
| 2 | C1-Si2-C5-C6 73°; Si2-C5-C6-O7 105°; C5-C6-O8-H30 177°; C12 on C13 equatorial; hydrogen bond N20-H···O7 2.17 Å | 0.04 |
| 3 | C1-Si2-C5-C6 68°; Si2-C5-C6-O7 -78°; C5-C6-O8-H30 -177°; C12 on C13 equatorial | 1.13 |
| 4 | C1-Si2-C5-C6 -51°; Si2-C5-C6-O7 105°; C5-C6-O8-H30 -2°; C12 on C13 equatorial; hydrogen bond N20-H···O7 2.13 Å | 4.28 |
| 5 | C1-Si2-C5-C6 -60°; Si2-C5-C6-O7 -73°; C5-C6-O8-H30 5°; hydrogen bond O8-H···N20 1.88 Å | 5.28 |